Computed tautomers (gas phase, 298.15 K, machine-learned potential, ±0.016 eV):

tautomer A: tautomer B | ΔH (A to B) (eV) | ΔG (A to B) (eV)
C=C(O)NN=C(N)O: CC(=O)NNC(N)=O | -1.419 | -1.457
CC(O)=NN=C(N)O: CC(=O)NNC(N)=O | -0.371 | -0.412
C=C(O)NNC(N)=O: CC(=O)NNC(N)=O | -0.946 | -0.954
CC(=O)NNC(=N)O: CC(=O)NNC(N)=O | -0.616 | -0.612